## Enthalpies of isomers of C11H16N2OS, calculated (gas phase, 298.15 K, ±3 kJ/mol)

isomer: ΔH relative to the lowest isomer listed (kJ/mol)
- CSCNC(=O)NCCc1ccccc1: 0
- NCNC(=O)[C@@H](CS)Cc1ccccc1: 9